Conformers, calculated (isolated molecules, atoms numbered as in the SMILES, hydrogens last, from a machine-learned potential, ±0.1 kcal/mol)

**Cc1onc(CS(N)(=O)=O)c1[C@H](O)[C@H]1CO1**

| conformer | shape | relative energy (kcal/mol) |
| --- | --- | --- |
| 1 | N4-C5-C6-S7 -74°; C5-C6-S7-N8 66°; C6-S7-N8-H22 -54°; C5-C11-C12-O13 41°; C11-C12-O13-H25 -167°; hydrogen bond O13-H···O16 2.20 Å | 0.00 |
| 2 | N4-C5-C6-S7 -100°; C5-C6-S7-N8 58°; C6-S7-N8-H22 71°; C5-C11-C12-O13 12°; C11-C12-O13-H25 -76°; hydrogen bond O13-H···O9 1.95 Å | 0.09 |
| 3 | N4-C5-C6-S7 101°; C5-C6-S7-N8 -67°; C6-S7-N8-H22 -119°; C5-C11-C12-O13 -128°; C11-C12-O13-H25 -167°; hydrogen bond O13-H···O16 2.19 Å | 1.89 |
| 4 | N4-C5-C6-S7 89°; C5-C6-S7-N8 -63°; C6-S7-N8-H22 58°; C5-C11-C12-O13 -68°; C11-C12-O13-H25 -173° | 2.14 |
| 5 | N4-C5-C6-S7 -93°; C5-C6-S7-N8 61°; C6-S7-N8-H22 -61°; C5-C11-C12-O13 -159°; C11-C12-O13-H25 -171° | 2.79 |

**Cc1onc(F)c1C[C@H]1CC[C@H]1CC(=O)c1cnn[nH]1**

| conformer | shape | relative energy (kcal/mol) |
| --- | --- | --- |
| 1 | C5-C7-C8-C9 -50°; C7-C8-C9-C10 -174°; C11-C12-C13-C14 175°; C12-C13-C14-O15 15°; C13-C14-C16-C17 -10° | 0.00 |
| 2 | C5-C7-C8-C9 -27°; C7-C8-C9-C10 -173°; C11-C12-C13-C14 174°; C12-C13-C14-O15 -121°; C13-C14-C16-C17 14° | 2.34 |
| 3 | C5-C7-C8-C9 114°; C7-C8-C9-C10 -175°; C11-C12-C13-C14 -70°; C12-C13-C14-O15 -8°; C13-C14-C16-C17 -2° | 2.88 |
| 4 | C5-C7-C8-C9 77°; C7-C8-C9-C10 67°; C11-C12-C13-C14 -70°; C12-C13-C14-O15 98°; C13-C14-C16-C17 -4° | 3.39 |

**Cc1onc(F)c1C[C@H]1CC[C@@H]1CC(=O)c1cnn[nH]1**

| conformer | shape | relative energy (kcal/mol) |
| --- | --- | --- |
| 1 | C5-C7-C8-C9 101°; C7-C8-C9-C10 -175°; C11-C12-C13-C14 -176°; C12-C13-C14-O15 -68°; C13-C14-C16-C17 5° | 0.00 |
| 2 | C5-C7-C8-C9 -69°; C7-C8-C9-C10 -173°; C11-C12-C13-C14 175°; C12-C13-C14-O15 -56°; C13-C14-C16-C17 -1° | 0.35 |
| 3 | C5-C7-C8-C9 -75°; C7-C8-C9-C10 -169°; C11-C12-C13-C14 -170°; C12-C13-C14-O15 -65°; C13-C14-C16-C17 10° | 1.00 |
| 4 | C5-C7-C8-C9 89°; C7-C8-C9-C10 -170°; C11-C12-C13-C14 60°; C12-C13-C14-O15 -97°; C13-C14-C16-C17 4° | 2.38 |
| 5 | C5-C7-C8-C9 85°; C7-C8-C9-C10 -171°; C11-C12-C13-C14 68°; C12-C13-C14-O15 0°; C13-C14-C16-C17 -2° | 2.80 |

**Cc1onc(F)c1O[C@H]1C[C@H](C#N)[C@H](C#N)[C@H](Cl)[C@H]1F**

| conformer | shape | relative energy (kcal/mol) |
| --- | --- | --- |
| 1 | C5-C7-O8-C9 -72°; C7-O8-C9-C10 131°; O8 on C9 axial; C12 on C11 equatorial; C15 on C14 axial; Cl18 on C17 equatorial; F20 on C19 equatorial | 0.00 |
| 2 | C5-C7-O8-C9 -91°; C7-O8-C9-C10 89°; O8 on C9 axial; C12 on C11 equatorial; C15 on C14 axial; Cl18 on C17 equatorial; F20 on C19 equatorial | 0.02 |
| 3 | C5-C7-O8-C9 -71°; C7-O8-C9-C10 128°; O8 on C9 axial; C12 on C11 equatorial; C15 on C14 axial; Cl18 on C17 equatorial; F20 on C19 equatorial | 0.02 |
| 4 | C5-C7-O8-C9 -74°; C7-O8-C9-C10 126°; O8 on C9 axial; C12 on C11 equatorial; C15 on C14 axial; Cl18 on C17 equatorial; F20 on C19 equatorial | 0.03 |
| 5 | C5-C7-O8-C9 104°; C7-O8-C9-C10 160°; O8 on C9 axial; C12 on C11 equatorial; C15 on C14 axial; Cl18 on C17 equatorial; F20 on C19 equatorial | 0.91 |

**Cc1onc(F)c1O[C@H]1C[C@H](C#N)[C@@H](C#N)[C@@H](Cl)[C@H]1F**

| conformer | shape | relative energy (kcal/mol) |
| --- | --- | --- |
| 1 | C5-C7-O8-C9 -70°; C7-O8-C9-C10 173°; O8 on C9 equatorial; C12 on C11 axial; C15 on C14 axial; Cl18 on C17 equatorial; F20 on C19 axial | 0.00 |
| 2 | C5-C7-O8-C9 65°; C7-O8-C9-C10 71°; O8 on C9 equatorial; C12 on C11 axial; C15 on C14 axial; Cl18 on C17 equatorial; F20 on C19 axial | 1.21 |
| 3 | C5-C7-O8-C9 87°; C7-O8-C9-C10 -39°; O8 on C9 equatorial; C12 on C11 axial; C15 on C14 axial; Cl18 on C17 equatorial; F20 on C19 axial | 1.87 |
| 4 | C5-C7-O8-C9 -71°; C7-O8-C9-C10 136°; O8 on C9 axial; C12 on C11 equatorial; C15 on C14 equatorial; Cl18 on C17 axial; F20 on C19 equatorial | 2.74 |

**Cc1onc(NC(=O)[C@H](C)Cl)c1B(O)OCN**

| conformer | shape | relative energy (kcal/mol) |
| --- | --- | --- |
| 1 | N4-C5-N6-C7 142°; C5-N6-C7-O8 5°; N6-C7-C9-C10 115°; C5-C12-B13-O14 145°; C12-B13-O14-H26 170°; hydrogen bond O14-H···N17 1.94 Å | 0.00 |
| 2 | N4-C5-N6-C7 6°; C5-N6-C7-O8 178°; N6-C7-C9-C10 -84°; C5-C12-B13-O14 177°; C12-B13-O14-H26 168°; hydrogen bond N6-H···O15 2.06 Å; hydrogen bond O14-H···N17 1.95 Å | 0.66 |
| 3 | N4-C5-N6-C7 6°; C5-N6-C7-O8 -1°; N6-C7-C9-C10 111°; C5-C12-B13-O14 -2°; C12-B13-O14-H26 179°; hydrogen bond N6-H···O14 2.07 Å | 2.90 |
| 4 | N4-C5-N6-C7 4°; C5-N6-C7-O8 0°; N6-C7-C9-C10 113°; C5-C12-B13-O14 -2°; C12-B13-O14-H26 176°; hydrogen bond N6-H···O14 2.07 Å | 3.25 |
| 5 | N4-C5-N6-C7 15°; C5-N6-C7-O8 -176°; N6-C7-C9-C10 -95°; C5-C12-B13-O14 -31°; C12-B13-O14-H26 176°; hydrogen bond N6-H···O14 2.14 Å | 5.24 |